Acidities of C#CCC(=O)CC=O, computed (gas phase, 298.15 K, machine-learned potential, ±1.9 kJ/mol)

ion formed	atom	deprotonation enthalpy (kJ/mol)
C#CCC(=O)[CH-]C=O	C	1397.3
C#C[CH-]C(=O)CC=O	C	1422.4
[C-]#CCC(=O)CC=O	C	1528.0